Calculated tautomeric equilibria (isolated molecules, 298.15 K, ±1.7 kJ/mol)

| tautomer A | tautomer B | ΔH (A to B) (kJ/mol) | ΔG (A to B) (kJ/mol) |
| --- | --- | --- | --- |
| CC(=O)OCC=CCBr | C=C(O)OCC=CCBr | 109 | 110 |